## Computed proton affinities of C#CC(C)CCC(C)=O (gas phase, 298.15 K, machine-learned potential, ±0.5 kcal/mol)

ion formed: atom | proton affinity (kcal/mol)
- C#CC(C)CCC(C)=[OH+]: O | 203.4